**Computed electron affinities of radicals (isolated molecules, 298.15 K, ±0.02 eV)**

| radical | anion | electron affinity (eV) |
| --- | --- | --- |
| N#C[C]1CC(C=O)CO1 | N#C[C-]1CC(C=O)CO1 | 1.485 |
| N#CC1C[C](C=O)CO1 | N#CC1C[C-](C=O)CO1 | 2.355 |
| CSC[N]C(=O)CS | CSC[N-]C(=O)CS | 3.284 |
| CSCNC(=O)[CH]S | CSCNC(=O)[CH-]S | 1.870 |
| CSCNC(=O)C[S] | CSCNC(=O)C[S-] | 2.779 |